Computed interaction energies (gas phase, molecules kept rigid in the shapes that they have in contact, zero with the same shapes far apart, ±0.4 kJ/mol)

CSCC(=O)F and S (hydrogen sulfide), O···S:

{"distance_angstrom": 3.15, "interaction_energy_kj_per_mol": -8}
{"distance_angstrom": 3.35, "interaction_energy_kj_per_mol": -14}
{"distance_angstrom": 3.55, "interaction_energy_kj_per_mol": -15}
{"distance_angstrom": 3.75, "interaction_energy_kj_per_mol": -14}
{"distance_angstrom": 3.95, "interaction_energy_kj_per_mol": -13}
{"distance_angstrom": 4.25, "interaction_energy_kj_per_mol": -10}
{"distance_angstrom": 4.55, "interaction_energy_kj_per_mol": -7}
{"distance_angstrom": 5.05, "interaction_energy_kj_per_mol": -4}
{"distance_angstrom": 5.55, "interaction_energy_kj_per_mol": -3}
{"distance_angstrom": 6.55, "interaction_energy_kj_per_mol": -1}
{"distance_angstrom": 7.55, "interaction_energy_kj_per_mol": 0}
{"distance_angstrom": 9.55, "interaction_energy_kj_per_mol": 0}

[SiH3][C@@H]1CCO1 and CNC(C)=O (N-methylacetamide), O···H:

{"distance_angstrom": 1.57, "interaction_energy_kj_per_mol": -9}
{"distance_angstrom": 1.77, "interaction_energy_kj_per_mol": -25}
{"distance_angstrom": 1.97, "interaction_energy_kj_per_mol": -29}
{"distance_angstrom": 2.17, "interaction_energy_kj_per_mol": -27}
{"distance_angstrom": 2.37, "interaction_energy_kj_per_mol": -23}
{"distance_angstrom": 2.67, "interaction_energy_kj_per_mol": -18}
{"distance_angstrom": 2.97, "interaction_energy_kj_per_mol": -13}
{"distance_angstrom": 3.47, "interaction_energy_kj_per_mol": -8}
{"distance_angstrom": 3.97, "interaction_energy_kj_per_mol": -6}
{"distance_angstrom": 4.97, "interaction_energy_kj_per_mol": -3}
{"distance_angstrom": 5.97, "interaction_energy_kj_per_mol": -2}
{"distance_angstrom": 7.97, "interaction_energy_kj_per_mol": -1}

C[C@@H](F)P(C)C and O (water), P···H:

{"distance_angstrom": 2.11, "interaction_energy_kj_per_mol": -11}
{"distance_angstrom": 2.31, "interaction_energy_kj_per_mol": -19}
{"distance_angstrom": 2.51, "interaction_energy_kj_per_mol": -21}
{"distance_angstrom": 2.71, "interaction_energy_kj_per_mol": -20}
{"distance_angstrom": 2.91, "interaction_energy_kj_per_mol": -18}
{"distance_angstrom": 3.21, "interaction_energy_kj_per_mol": -14}
{"distance_angstrom": 3.51, "interaction_energy_kj_per_mol": -10}
{"distance_angstrom": 4.01, "interaction_energy_kj_per_mol": -6}
{"distance_angstrom": 4.51, "interaction_energy_kj_per_mol": -4}
{"distance_angstrom": 5.51, "interaction_energy_kj_per_mol": -2}
{"distance_angstrom": 6.51, "interaction_energy_kj_per_mol": -1}
{"distance_angstrom": 8.51, "interaction_energy_kj_per_mol": 0}

COCCCF and C=O (formaldehyde), O···C:

{"distance_angstrom": 2.83, "interaction_energy_kj_per_mol": -5}
{"distance_angstrom": 3.03, "interaction_energy_kj_per_mol": -13}
{"distance_angstrom": 3.23, "interaction_energy_kj_per_mol": -14}
{"distance_angstrom": 3.43, "interaction_energy_kj_per_mol": -13}
{"distance_angstrom": 3.63, "interaction_energy_kj_per_mol": -12}
{"distance_angstrom": 3.93, "interaction_energy_kj_per_mol": -9}
{"distance_angstrom": 4.23, "interaction_energy_kj_per_mol": -6}
{"distance_angstrom": 4.73, "interaction_energy_kj_per_mol": -4}
{"distance_angstrom": 5.23, "interaction_energy_kj_per_mol": -2}
{"distance_angstrom": 6.23, "interaction_energy_kj_per_mol": -1}
{"distance_angstrom": 7.23, "interaction_energy_kj_per_mol": -1}
{"distance_angstrom": 9.23, "interaction_energy_kj_per_mol": 0}

NC(N)=O (urea) and NO (hydroxylamine), N···H:

{"distance_angstrom": 1.61, "interaction_energy_kj_per_mol": -15}
{"distance_angstrom": 1.81, "interaction_energy_kj_per_mol": -36}
{"distance_angstrom": 2.01, "interaction_energy_kj_per_mol": -40}
{"distance_angstrom": 2.21, "interaction_energy_kj_per_mol": -38}
{"distance_angstrom": 2.41, "interaction_energy_kj_per_mol": -33}
{"distance_angstrom": 2.71, "interaction_energy_kj_per_mol": -24}
{"distance_angstrom": 3.01, "interaction_energy_kj_per_mol": -17}
{"distance_angstrom": 3.51, "interaction_energy_kj_per_mol": -10}
{"distance_angstrom": 4.01, "interaction_energy_kj_per_mol": -6}
{"distance_angstrom": 5.01, "interaction_energy_kj_per_mol": -2}
{"distance_angstrom": 6.01, "interaction_energy_kj_per_mol": -1}
{"distance_angstrom": 8.01, "interaction_energy_kj_per_mol": 0}

OC/C=N/CO and c1ccoc1 (furan), H···O:

{"distance_angstrom": 1.66, "interaction_energy_kj_per_mol": -11}
{"distance_angstrom": 1.86, "interaction_energy_kj_per_mol": -23}
{"distance_angstrom": 2.06, "interaction_energy_kj_per_mol": -26}
{"distance_angstrom": 2.26, "interaction_energy_kj_per_mol": -25}
{"distance_angstrom": 2.46, "interaction_energy_kj_per_mol": -22}
{"distance_angstrom": 2.76, "interaction_energy_kj_per_mol": -17}
{"distance_angstrom": 3.06, "interaction_energy_kj_per_mol": -13}
{"distance_angstrom": 3.56, "interaction_energy_kj_per_mol": -8}
{"distance_angstrom": 4.06, "interaction_energy_kj_per_mol": -5}
{"distance_angstrom": 5.06, "interaction_energy_kj_per_mol": -2}
{"distance_angstrom": 6.06, "interaction_energy_kj_per_mol": -1}
{"distance_angstrom": 8.06, "interaction_energy_kj_per_mol": 0}